Computed geometry (gas phase, Å, at the energy minimum)

C=C[C@@H](S/C=C\[S@](C)=O)N(C)C, C8H15NOS2

27
C=C[C@@H](S/C=C\[S@](C)=O)N(C)C C8H15NOS2
H 2.7012 -0.8938 -0.7731
H -0.7266 1.9588 -0.1977
C -3.1756 1.1416 0.5604
H -2.7729 2.0422 1.0008
H 3.1221 -0.6011 -2.4990
H 0.3305 2.7750 0.9556
N -0.5339 1.0278 1.6719
C 0.4699 0.8176 2.7008
C -0.3277 -0.8028 -1.3229
S 1.6646 -2.4641 -2.2352
C -1.1777 -0.1925 1.2826
H -1.3381 -0.7795 2.1897
H 0.2396 -0.8695 -3.3731
H -1.1080 -0.0657 -1.4696
S -0.1228 -1.3917 0.3088
H 1.3189 0.2216 2.3390
O 1.9747 -2.8896 -3.6193
C -2.5065 -0.0082 0.6091
C 0.0217 1.8032 0.5749
C 0.4033 -1.2194 -2.3614
H 0.8946 1.3127 0.1246
H -2.9323 -0.9070 0.1797
H 3.8796 -1.9521 -1.6049
H -4.1486 1.1902 0.0938
H 0.8444 1.7844 3.0318
C 2.9821 -1.3492 -1.7218
H 0.0233 0.3108 3.5544

Rotational constants (GHz): 1.377, 0.360, 0.326

O[C@@H](C[SiH3])c1ccccc1, C8H12OSi

22
O[C@@H](C[SiH3])c1ccccc1 C8H12OSi
H -1.1984 -0.0790 2.1136
H 1.1478 2.6365 1.4381
H 2.0853 -2.5012 -2.3210
H 1.7262 0.3381 1.8104
C 0.3681 -2.3282 -1.0408
C -0.3557 -0.0805 -0.5339
H 0.7990 1.4860 -1.4326
O -2.6444 0.4771 0.0636
C -0.5074 -1.4613 -0.4000
H -1.3205 -1.8485 0.1992
Si 0.7598 1.3995 2.1498
C 0.6810 0.4153 -1.3199
H -1.1396 1.8673 -0.2195
H 0.8186 1.6522 3.6034
H -2.8334 0.3785 -0.8730
C -0.9906 0.9077 1.6908
C 1.5626 -0.4519 -1.9591
C -1.2790 0.8638 0.1981
H 0.2409 -3.3966 -0.9359
H -1.6898 1.6055 2.1570
C 1.4070 -1.8252 -1.8203
H 2.3625 -0.0548 -2.5679

Rotational constants (GHz): 1.625, 0.826, 0.668

CC(C)[C@@H](O)C(=O)OCN, C6H13NO3

23
CC(C)[C@@H](O)C(=O)OCN C6H13NO3
O -0.4016 -1.9817 1.3604
H -2.9536 0.0259 1.4362
N 2.6890 2.7029 -0.4921
C -1.1652 -1.0225 -1.3432
H -1.9323 -0.7631 -2.0717
C 1.0659 -0.3207 0.4995
H 3.3071 0.9714 0.4497
C 2.5807 1.3115 -0.2820
H 2.0263 3.0377 -1.1750
H 2.5729 3.2259 0.3626
O 1.2490 0.9678 0.2275
C -0.3299 -0.6233 1.0043
H -3.5453 -0.2665 -0.2013
O 1.9115 -1.1750 0.3602
H -0.1940 -0.7951 -1.7853
C -2.7780 -0.5412 0.5217
C -1.3914 -0.2629 -0.0426
H 2.7217 0.7674 -1.2113
H 0.4549 -2.3645 1.1322
H -0.4963 -0.0067 1.8938
H -1.2136 -2.0962 -1.1659
H -1.2919 0.8087 -0.2304
H -2.8859 -1.5996 0.7528

Rotational constants (GHz): 2.195, 0.755, 0.659

CC(=O)[C@@H]1[C@@H](OC[C@@H]2CCOCO2)SCC[C@@H]1S(C)(=O)=O, C13H22O6S2

43
CC(=O)[C@@H]1[C@@H](OC[C@@H]2CCOCO2)SCC[C@@H]1S(C)(=O)=O C13H22O6S2
O 1.1236 -2.1389 -4.4424
C 1.6378 -2.8333 -3.3469
C 1.8343 -0.9223 -4.6266
H 2.2740 -0.9179 -0.0454
H -1.6726 3.2958 2.9489
H 0.6899 2.4532 2.9085
H -1.5859 -2.7926 0.4463
H 1.3830 -0.4258 -5.4812
C 0.2664 3.0105 2.0741
C 2.0286 -0.2184 -0.8509
H -3.6988 0.6935 4.0501
H -3.3972 -0.7495 3.0207
C 0.3649 0.7470 0.5163
H -0.0873 -1.9432 0.9050
H 2.7057 -3.0425 -3.5136
C -1.1509 0.7046 0.6502
C -1.7874 -0.6981 0.5671
O -1.0654 1.4276 4.4582
H 0.5590 4.0528 2.1880
C 1.7532 -0.0722 -3.3701
C 2.2126 -0.9032 -2.1811
S -1.4408 0.5052 3.4226
O 1.4903 -2.1294 -2.1425
H 2.8809 -1.1499 -4.8670
C -3.0310 -0.1374 3.8397
O -2.9891 -0.7672 0.7397
H 3.2833 -1.1324 -2.2884
H 2.7010 0.6424 -0.7867
S 1.0017 2.4655 0.5187
H -2.8706 -0.7307 4.7371
O -0.5766 -0.6088 3.1276
H 0.8479 0.1929 1.3255
H -2.8061 1.4254 1.7691
H 0.7255 0.2452 -3.2035
C -1.7215 1.4381 1.8795
H -1.6329 3.4479 1.1881
O 0.6790 0.1957 -0.7323
H 1.0732 -3.7544 -3.2496
H -0.6252 -1.8950 -0.7637
C -1.2467 2.8801 2.0363
H -1.5396 1.2403 -0.2228
C -0.9700 -1.9161 0.2687
H 2.3801 0.8156 -3.4713

Rotational constants (GHz): 0.529, 0.149, 0.130

CC(=O)CN(C)C(=O)CC1CC1, C9H15NO2

27
CC(=O)CN(C)C(=O)CC1CC1 C9H15NO2
H 0.5978 -2.9786 -0.8125
H -1.0506 -4.1098 2.4083
N 0.1395 -0.9569 -0.7220
C -0.5905 -2.6415 0.9290
H -1.3899 1.3525 -0.6092
H -0.7244 -0.1154 -2.4340
C 0.0366 2.6390 0.3522
H -0.2693 2.5536 1.3840
H 0.3085 -4.5488 1.3365
H 1.8528 3.7635 0.9534
H -0.2501 4.0837 -1.3086
C -0.3058 1.4582 -0.5080
O 0.7593 0.1090 1.1648
C -0.7454 -1.0412 -1.8692
H 1.4199 -2.0820 0.4662
H 0.0856 1.6131 -1.5164
C -0.0001 4.0092 -0.2600
C 0.2408 0.1631 0.0612
H 0.5389 -3.3315 2.5834
C 0.4755 -2.1926 -0.0639
H 1.9425 3.0208 -0.7051
C -0.1829 -3.7373 1.8735
H -0.3504 4.8295 0.3470
H -0.3934 -1.8373 -2.5230
C 1.3172 3.3738 0.1024
H -1.7724 -1.2580 -1.5701
O -1.6895 -2.1380 0.9400

Rotational constants (GHz): 2.065, 0.456, 0.424

O=C(CF)SCc1ccc(F)cc1, C9H8F2OS

21
O=C(CF)SCc1ccc(F)cc1 C9H8F2OS
H -2.7054 -0.0402 -0.6778
C 2.4431 2.8549 -0.6103
C -0.7017 -0.7494 -0.3686
H -0.9083 -0.2651 -2.4518
C -0.3422 -1.9829 1.6830
F 1.6277 3.9030 -0.9669
F -2.1498 -2.3096 3.1445
C 1.7937 1.5160 -0.8892
H -3.5760 -0.9886 1.4509
S 0.1640 1.6102 -1.5479
H 2.6598 2.9179 0.4549
C -2.0420 -0.5844 -0.0182
O 2.3940 0.4921 -0.6646
C 0.1410 -1.4505 0.4923
C -0.1777 -0.1725 -1.6504
H 1.1832 -1.5696 0.2330
C -1.6752 -1.7984 1.9963
C -2.5408 -1.1067 1.1678
H 3.3695 2.9126 -1.1792
H 0.2965 -2.5320 2.3584
H 0.7467 -0.6568 -1.9563

Rotational constants (GHz): 1.521, 0.322, 0.310